# Electron affinities of radicals (calculated, isolated molecules, 298.15 K, ±0.5 kcal/mol)

| radical | anion | electron affinity (kcal/mol) |
| --- | --- | --- |
| C[N]c1cncc(F)c1 | C[N-]c1cncc(F)c1 | 48.7 |